# Electron affinities of radicals (calculated, gas phase, 298.15 K, from a machine-learned potential, ±0.02 eV)

{"radical": "N#CCNC(=O)[C](N)F", "anion": "N#CCNC(=O)[C-](N)F", "electron_affinity_ev": 1.488}
{"radical": "N#C[CH]NC(=O)C(N)F", "anion": "N#C[CH-]NC(=O)C(N)F", "electron_affinity_ev": 1.686}
{"radical": "N#CC[N]C(=O)C(N)F", "anion": "N#CC[N-]C(=O)C(N)F", "electron_affinity_ev": 3.776}